## Bonds broken and formed (computed, gas phase, 298.15 K, bond dissociation enthalpies in kJ/mol, ±3 kJ/mol)

C=Cc1cccc(C(=O)OCNC(C)=O)c1 + methane, C → N-methylacetamide, CNC(C)=O + C=Cc1cccc(C(=O)OC)c1: ΔH 44 kJ/mol
  broken: N-C in C=Cc1cccc(C(=O)OCNC(C)=O)c1 415, C-H in methane, C 438
  formed: N-C in N-methylacetamide, CNC(C)=O 394, C-H in C=Cc1cccc(C(=O)OC)c1 415